Calculated geometry and vibrations of COC(=O)[C@H]1C[C@@H](S)OC1=O, C6H8O4S (isolated molecules, Å, at the energy minimum)

19
COC(=O)[C@H]1C[C@@H](S)OC1=O C6H8O4S
H -2.2726 -1.0980 2.3647
S -0.0228 -1.5608 2.7742
C 0.5915 0.0711 -0.7148
C -0.9843 1.2325 0.7903
H 2.8595 1.2563 -1.2489
C -1.3645 -0.7861 1.8575
H 2.5716 -0.0295 -2.4364
C -0.8605 0.1673 -0.3043
C 2.2493 0.9494 -2.0932
O 0.8667 0.9082 -1.7086
C -1.4018 -1.0939 0.3517
O -0.8239 2.4083 0.6711
H 0.9057 -1.3692 1.8256
O 1.4007 -0.6573 -0.1932
H -2.4329 -1.2547 0.0437
H -0.8201 -1.9780 0.1130
H 2.3035 1.6773 -2.8928
H -1.4396 0.5090 -1.1576
O -1.3254 0.6480 1.9579

Harmonic vibrations (cm^-1): 38, 78, 88, 111, 150, 194, 214, 305, 328, 359, 372, 400, 493, 602, 651, 682, 686, 768, 788, 867, 915, 951, 981, 1021, 1048, 1072, 1110, 1172, 1185, 1207, 1221, 1238, 1261, 1320, 1345, 1370, 1386, 1482, 1493, 1498, 1506, 1780, 1849, 2677, 3073, 3086, 3122, 3128, 3157, 3158, 3193
Zero-point energy: 3.855 eV
Entropy at 298.15 K (vibrations below 60 cm^-1 counted as 60): 434.4 J/(mol K)
Rotational constants (GHz): 1.534, 0.714, 0.579